Bond lengths and angles of Nc1ccc([C@H]2CC[C@H]2c2ccco2)cc1, calculated (gas phase, atoms numbered as in the SMILES, hydrogens last)

bond	length (Å)
N1-C2	1.399
C2:C3	1.396
C3:C4	1.388
C4:C5	1.397
C5-C6	1.494
C6-C7	1.545
C7-C8	1.544
C8-C9	1.550
C9-C10	1.480
C10:C11	1.358
C11:C12	1.432
C12:C13	1.353
C13:O14	1.362
C5:C15	1.395
C15:C16	1.388
C16:C2	1.394
C9-C6	1.577
O14:C10	1.367

angle	value (degrees)
N1-C2-C3	120.7
N1-C2-C16	120.7
C3-C2-C16	118.5
C2-C3-C4	120.7
C3-C4-C5	121.3
C4-C5-C6	122.4
C4-C5-C15	117.4
C6-C5-C15	120.1
C5-C6-C7	122.2
C5-C6-C9	120.5
C7-C6-C9	88.1
C6-C7-C8	88.7
C7-C8-C9	89.1
C8-C9-C10	114.7